Bonds broken and formed, calculated (gas phase, 298.15 K, bond dissociation enthalpies in kJ/mol, machine-learned potential, ±2 kJ/mol)

C=NC(=O)CC(C)C + methane, C -> C=NC(C)=O + isobutane, CC(C)C
Broken: C-C in C=NC(=O)CC(C)C 296.6, C-H in methane, C 438.0
Formed: C-C in C=NC(C)=O 297.1, C-H in isobutane, CC(C)C 425.8
ΔH = 734.6 - 722.9 = 11.7 kJ/mol

CN=C(CC#N)CCCl + water, O -> OCCl + CN=C(C)CC#N
Broken: C-C in CN=C(CC#N)CCCl 324.6, O-H in water, O 496.4
Formed: C-O in OCCl 395.7, C-H in CN=C(C)CC#N 382.8
ΔH = 821.0 - 778.5 = 42.5 kJ/mol